## Computed conformers (isolated molecules, atoms numbered as in the SMILES, hydrogens last, ±0.1 kcal/mol)

### O[C@@]1(/N=N/[C@@H]2NC[C@@H](S)N2)CS1

conformer  shape                                                                                                      ΔE (kcal/mol)
1          H13-O1-C2-N3 25°; O1-C2-N3-N4 -14°; N3-N4-C5-N6 -129°; C7-C8-S9-H19 48°; hydrogen bond O1-H···N4 2.02 Å    0.00
2          H13-O1-C2-N3 23°; O1-C2-N3-N4 -14°; N3-N4-C5-N6 127°; C7-C8-S9-H19 156°; hydrogen bond O1-H···N4 2.00 Å    1.35
3          H13-O1-C2-N3 23°; O1-C2-N3-N4 -17°; N3-N4-C5-N6 -140°; C7-C8-S9-H19 65°; hydrogen bond O1-H···N4 2.01 Å    2.04
4          H13-O1-C2-N3 26°; O1-C2-N3-N4 -14°; N3-N4-C5-N6 -115°; C7-C8-S9-H19 -174°; hydrogen bond O1-H···N4 2.03 Å  2.31
5          H13-O1-C2-N3 25°; O1-C2-N3-N4 -14°; N3-N4-C5-N6 -110°; C7-C8-S9-H19 -171°; hydrogen bond O1-H···N4 2.02 Å  2.34

### O[C@@]1(/N=N/[C@H]2NC[C@@H](S)N2)CS1

conformer  shape                                                                                                    ΔE (kcal/mol)
1          H13-O1-C2-N3 22°; O1-C2-N3-N4 -15°; N3-N4-C5-N6 124°; C7-C8-S9-H19 64°; hydrogen bond O1-H···N4 1.99 Å   0.00
2          H13-O1-C2-N3 24°; O1-C2-N3-N4 -14°; N3-N4-C5-N6 10°; C7-C8-S9-H19 62°; hydrogen bond O1-H···N4 2.01 Å    0.32
3          H13-O1-C2-N3 24°; O1-C2-N3-N4 -14°; N3-N4-C5-N6 13°; C7-C8-S9-H19 62°; hydrogen bond O1-H···N4 2.01 Å    0.35
4          H13-O1-C2-N3 22°; O1-C2-N3-N4 -15°; N3-N4-C5-N6 121°; C7-C8-S9-H19 -80°; hydrogen bond O1-H···N4 1.99 Å  0.91
5          H13-O1-C2-N3 22°; O1-C2-N3-N4 -13°; N3-N4-C5-N6 133°; C7-C8-S9-H19 63°; hydrogen bond O1-H···N4 1.99 Å   1.06